## Geometry and vibrations of OCCc1ccc(-c2cccs2)o1, C10H10O2S, computed (isolated molecules, Å, at the energy minimum)

23
OCCc1ccc(-c2cccs2)o1 C10H10O2S
C -0.854 -1.818 0.342
H -0.185 2.818 -1.537
C 1.147 0.287 -1.896
H 0.045 -1.584 -2.505
C -0.043 -0.914 -0.437
C -1.999 -2.797 2.111
H 0.096 2.881 0.802
C 0.324 -0.874 -1.747
H 2.380 1.901 0.775
H 1.628 0.640 -2.791
H 1.322 4.104 0.450
C 1.861 2.109 -0.162
H -0.840 -0.912 2.297
S -1.549 -3.224 -0.368
H -2.866 -4.584 1.164
H 2.596 2.449 -0.891
O 0.199 3.604 -1.139
C 1.228 0.867 -0.671
O 0.498 0.145 0.232
H -2.361 -2.905 3.121
C -2.277 -3.685 1.113
C -1.180 -1.722 1.672
C 0.831 3.213 0.064

Vibrational wavenumbers, cm⁻¹: 25, 34, 80, 102, 111, 169, 239, 296, 318, 356, 363, 444, 481, 501, 576, 636, 656, 670, 701, 705, 764, 797, 842, 851, 864, 876, 909, 916, 934, 994, 1018, 1040, 1063, 1082, 1094, 1103, 1194, 1219, 1224, 1253, 1283, 1298, 1364, 1375, 1385, 1408, 1429, 1468, 1471, 1519, 1541, 1618, 1656, 3025, 3051, 3110, 3117, 3220, 3234, 3253, 3257, 3266, 3807
Zero-point energy: 112.4 kcal/mol
Entropy at 298.15 K (vibrations below 60 cm^-1 counted as 60): 455.9 J/(mol K)
Rotational constants (GHz): 1.811, 0.346, 0.314